Bonds broken and formed, computed (isolated molecules, 298.15 K, bond dissociation enthalpies in kcal/mol, ±0.5 kcal/mol)

CCOC(=O)C(N)F + OO (hydrogen peroxide) → NC(F)C(=O)O + CCOO; broken C-O in CCOC(=O)C(N)F 101.0, O-O in OO (hydrogen peroxide) 50.1; formed C-O in NC(F)C(=O)O 109.2, O-O in CCOO 44.1; ΔH 151.1 - 153.3 = -2.2 kcal/mol

CS(=O)C=CC=CO + S (hydrogen sulfide) → OC=CS + C=CS(C)=O; broken C-C in CS(=O)C=CC=CO 118.1, S-H in S (hydrogen sulfide) 90.9; formed C-S in OC=CS 90.4, C-H in C=CS(C)=O 110.6; ΔH 209.0 - 201.0 = 8.0 kcal/mol